Bond strengths of N=C=NCc1ccco1, calculated (gas phase, 298.15 K, ±0.5 kcal/mol)

bond,radicals formed,bond dissociation enthalpy (kcal/mol)
C-N,[N]=C=N + [CH2]c1ccco1,58.2
C-H,N=C=N[CH]c1ccco1 + [H],79.9
N-H,[N]=C=NCc1ccco1 + [H],89.3
C-C,[CH2]N=C=N + [c]1ccco1,103.9
C-H,N=C=NCc1cc[c]o1 + [H],119.9
C-H,N=C=NCc1c[c]co1 + [H],120.1
C-H,N=C=NCc1[c]cco1 + [H],120.1